Computed electron affinities of radicals (isolated molecules, 298.15 K, ±0.5 kcal/mol):

| radical | anion | electron affinity (kcal/mol) |
| --- | --- | --- |
| [NH]CC(Cl)Cl | [NH-]CC(Cl)Cl | 35.4 |
| [CH2]C(=O)NCC#CCF | [CH2-]C(=O)NCC#CCF | 41.7 |
| CC[C](Cl)S(C)=O | CC[C-](Cl)S(C)=O | 42.7 |
| C=C[C](C=O)CC | C=C[C-](C=O)CC | 42.7 |
| [CH2]S(=O)C(Cl)CC | [CH2-]S(=O)C(Cl)CC | 46.0 |
| CN1CCCC1[S] | CN1CCCC1[S-] | 50.4 |
| [CH2]C(=O)C1CCOC1=O | [CH2-]C(=O)C1CCOC1=O | 53.0 |
| [CH2]C(=O)OCOB(O)O | [CH2-]C(=O)OCOB(O)O | 53.8 |
| [NH]C(=N)CCF | N=C([NH-])CCF | 54.6 |
| CCC(=O)C=CC[O] | CCC(=O)C=CC[O-] | 54.9 |
| CC(=O)[C]1CCOC1=O | CC(=O)[C-]1CCOC1=O | 64.0 |
| CC(=O)[N]CC#CCF | CC(=O)[N-]CC#CCF | 69.8 |
| CC(=O)OCOB([O])O | CC(=O)OCOB([O-])O | 83.1 |